Reaction thermochemistry, calculated (gas phase, 298.15 K, from a machine-learned potential, ±3 kJ/mol)

reaction	ΔH (kJ/mol)	Gibbs energy of reaction (kJ/mol)
CC(=O)OCN=C[SiH3] + methane, C = ethane, CC + O=COCN=C[SiH3]	45.0	44.3
CC(=O)OCN=C[SiH3] + hydrogen, [H][H] = CC(=O)OCNC[SiH3]	-113.3	-74.5
CC(=O)OCN=C[SiH3] + chlorine, ClCl = O=C(CCl)OCN=C[SiH3] + hydrogen chloride, Cl	-93.9	-89.6
CC(=O)OCN=C[SiH3] + chlorine, ClCl = CC(=O)OC(Cl)N=C[SiH3] + hydrogen chloride, Cl	-119.3	-116.7
CC(=O)OCN=C[SiH3] + water, O = acetic acid, CC(=O)O + OCN=C[SiH3]	10.3	10.0
CC(=O)OCN=Cc1ccncc1 + nitric acid, O[N+](=O)[O-] = CC(=O)OCN=Cc1ccnc([N+](=O)[O-])c1 + water, O	-116.7	-108.7
CC(=O)OCN=Cc1ccncc1 + chlorine, ClCl = CC(=O)OCN=Cc1ccncc1Cl + hydrogen chloride, Cl	-116.1	-113.2
CC(=O)OCN=Cc1ccncc1 + water, O = acetic acid, CC(=O)O + OCN=Cc1ccncc1	8.4	2.4
CC(=O)OCN=Cc1ccncc1 + hydrogen, [H][H] = CC(=O)OCNCc1ccncc1	-95.6	-57.9
CC(=O)OCN=Cc1ccncc1 + chlorine, ClCl = CC(=O)OC(Cl)N=Cc1ccncc1 + hydrogen chloride, Cl	-119.3	-115.3
CC(=O)OCN=Cc1ccncc1 + methane, C = ethane, CC + O=COCN=Cc1ccncc1	42.3	41.1
CC(=O)OCN=Cc1ccncc1 + nitric acid, O[N+](=O)[O-] = CC(=O)OCN=Cc1ccncc1[N+](=O)[O-] + water, O	-100.4	-92.1
CC(=O)OCN=Cc1ccncc1 + chlorine, ClCl = CC(=O)OCN=Cc1ccnc(Cl)c1 + hydrogen chloride, Cl	-127.4	-124.5
CC(C)(C)CN=CCCO = CC(C)(C)CN=CCC=O + hydrogen, [H][H]	87.3	48.1
CC(C)(C)CN=CCCO + chlorine, ClCl = CC(C)(CCl)CN=CCCO + hydrogen chloride, Cl	-96.6	-94.9
CC(C)(C)CN=CCCO + chlorine, ClCl = CC(C)(C)CN=CC(Cl)CO + hydrogen chloride, Cl	-116.9	-113.4
CC(C)(C)CN=CCCO + hydrogen, [H][H] = CC(C)(C)CNCCCO	-77.7	-39.2
CC(C)(C)CN=CCCO + methane, C = isobutane, CC(C)C + CCN=CCCO	23.7	14.7
CC(C)(C)CN=CCCO = C=CC=NCC(C)(C)C + water, O	36.5	-12.0
CC(C)(C)CN=CCCO + methane, C = ethane, CC + CC(C)CN=CCCO	21.9	16.2
CC(C)(C)CN=CCN + methane, C = neopentane, CC(C)(C)C + CN=CCN	18.5	15.9
CC(C)(C)CN=CCN + hydrogen, [H][H] = CC(C)(C)CNCCN	-80.3	-41.8
CC(C)(C)CN=CCN + methane, C = CC=NCC(C)(C)C + methylamine, CN	18.8	11.1
CC(C)(C)CN=CCN + chlorine, ClCl = CC(C)(C)CN=CC(N)Cl + hydrogen chloride, Cl	-144.0	-138.7
CC(C)(C)CN=CCN + chlorine, ClCl = CC(C)(C)C(Cl)N=CCN + hydrogen chloride, Cl	-135.5	-131.6
CC(C)C=NCN + chlorine, ClCl = CC(C)(Cl)C=NCN + hydrogen chloride, Cl	-135.4	-131.7
CC(C)C=NCN + methane, C = C=NCN + isobutane, CC(C)C	33.3	29.0
CC(C)C=NCN + methane, C = ethane, CC + CCC=NCN	18.3	13.4
CC(C)C=NCN + hydrogen, [H][H] = CC(C)CNCN	-81.9	-44.9
CC(C)C=NCN + chlorine, ClCl = CC(C)C=NC(N)Cl + hydrogen chloride, Cl	-143.4	-140.4
CC(C)C=NCc1ccncc1 + chlorine, ClCl = CC(C)C=NCc1ccnc(Cl)c1 + hydrogen chloride, Cl	-130.2	-126.9
CC(C)C=NCc1ccncc1 + chlorine, ClCl = CC(C)C=NCc1ccncc1Cl + hydrogen chloride, Cl	-124.5	-121.2
CC(C)C=NCc1ccncc1 + hydrogen, [H][H] = CC(C)CNCc1ccncc1	-84.6	-48.8
CC(C)C=NCc1ccncc1 + methane, C = C=NCc1ccncc1 + isobutane, CC(C)C	34.6	27.9
CC(C)C=NCc1ccncc1 + chlorine, ClCl = CC(C)(Cl)C=NCc1ccncc1 + hydrogen chloride, Cl	-134.2	-130.0
CC(C)C=NCc1ccncc1 + methane, C = CC=NCc1ccncc1 + propane, CCC	16.4	7.5
CC(C)C=NCc1ccncc1 + chlorine, ClCl = CC(C)C=NC(Cl)c1ccncc1 + hydrogen chloride, Cl	-123.5	-120.9
CC(C)C=NCc1ccncc1 + nitric acid, O[N+](=O)[O-] = CC(C)C=NCc1ccncc1[N+](=O)[O-] + water, O	-114.7	-105.7